Computed electron affinities of radicals (isolated molecules, 298.15 K, from a machine-learned potential, ±1.8 kJ/mol)

radical: anion; electron affinity (kJ/mol)
O=C[CH]SCC=O: O=C[CH-]SCC=O; 224